A distorted molecule: calculated positions (Å) and forces (eV/Å, ±0.009); atoms in the order of the SMILES, hydrogens last

CO/C=C\C=C/c1ccc(C(F)(F)F)cc1:

Energy above the relaxed shape: 0.36 eV

27
positions, forces
C 3.37 3.99 1.86 -0.09 0.04 0.01
O 2.16 3.35 1.52 0.47 0.46 0.31
C 2.32 2.10 1.02 1.29 1.87 1.07
C 1.27 1.50 0.53 0.39 -6.03 -2.20
C -0.03 1.96 0.32 -1.29 1.48 0.15
C -1.13 1.30 -0.10 0.10 -0.17 -0.02
C -1.26 -0.13 -0.39 -0.01 0.02 0.02
C -0.64 -1.11 0.39 0.03 -0.03 0.01
C -0.79 -2.46 0.09 -0.02 0.03 -0.03
C -1.58 -2.84 -0.99 0.02 -0.02 0.03
C -1.78 -4.29 -1.32 0.01 -0.02 0.00
F -3.02 -4.70 -1.01 0.01 0.01 0.00
F -0.93 -5.09 -0.66 -0.02 0.02 -0.01
F -1.62 -4.53 -2.63 0.00 0.00 0.01
C -2.22 -1.88 -1.76 0.01 0.02 0.00
C -2.07 -0.54 -1.46 -0.02 0.00 -0.02
H 3.11 4.94 2.32 0.02 0.00 0.00
H 3.98 4.18 0.97 0.02 0.00 -0.01
H 3.94 3.39 2.57 0.01 0.00 0.01
H 3.31 1.68 1.09 -0.13 -0.12 -0.09
H 1.51 0.40 0.15 -0.54 2.33 0.81
H -0.12 3.02 0.52 -0.32 0.12 -0.07
H -2.02 1.89 -0.28 0.04 0.01 -0.01
H -0.05 -0.82 1.24 -0.01 0.00 0.00
H -0.31 -3.21 0.70 0.01 -0.01 0.01
H -2.84 -2.19 -2.60 -0.01 0.00 0.00
H -2.57 0.20 -2.06 0.00 0.00 0.01